# Computed conformers (isolated molecules, atoms numbered as in the SMILES, hydrogens last, ±0.004 eV)

## O=C(Cc1c(CCO)cncc1OC(F)(F)F)c1cnsc1

conformer,shape,relative energy (eV)
1,O1-C2-C3-C4 15°; C2-C3-C4-C5 -97°; C4-C5-C6-C7 67°; C5-C6-C7-O8 47°; C6-C7-O8-H29 -82°; hydrogen bond O8-H···O1 2.16 Å,0.000
2,O1-C2-C3-C4 -2°; C2-C3-C4-C5 75°; C4-C5-C6-C7 92°; C5-C6-C7-O8 -67°; C6-C7-O8-H29 173°,0.001
3,O1-C2-C3-C4 -2°; C2-C3-C4-C5 88°; C4-C5-C6-C7 93°; C5-C6-C7-O8 -67°; C6-C7-O8-H29 173°,0.039
4,O1-C2-C3-C4 119°; C2-C3-C4-C5 -66°; C4-C5-C6-C7 110°; C5-C6-C7-O8 -57°; C6-C7-O8-H29 76°,0.073
5,O1-C2-C3-C4 2°; C2-C3-C4-C5 -94°; C4-C5-C6-C7 -85°; C5-C6-C7-O8 176°; C6-C7-O8-H29 173°,0.102

## C=C[C@@H](O/C=C/[S@](C)=O)c1ccncc1

conformer,shape,relative energy (eV)
1,C1-C2-C3-O4 124°; C2-C3-O4-C5 -168°; C3-O4-C5-C6 -1°; C5-C6-S7-C8 116°; C2-C3-C10-C11 86°,0.000
2,C1-C2-C3-O4 0°; C2-C3-O4-C5 -169°; C3-O4-C5-C6 -1°; C5-C6-S7-C8 116°; C2-C3-C10-C11 92°,0.002
3,C1-C2-C3-O4 134°; C2-C3-O4-C5 -76°; C3-O4-C5-C6 2°; C5-C6-S7-C8 117°; C2-C3-C10-C11 73°,0.046
4,C1-C2-C3-O4 118°; C2-C3-O4-C5 -70°; C3-O4-C5-C6 178°; C5-C6-S7-C8 117°; C2-C3-C10-C11 59°,0.050